Geometry and vibrations, calculated (gas phase, Å, at the energy minimum)

CC(=O)CCOC(=O)/C=C/CCl, C8H11ClO3

23
CC(=O)CCOC(=O)/C=C/CCl
C 0.5908 -2.4752 3.5644
C 1.3391 -1.4553 2.7483
O 2.5310 -1.2767 2.8750
C 0.5240 -0.6601 1.7545
C 1.3912 0.2563 0.9202
O 0.5818 1.0838 0.0663
C 0.1205 0.4895 -1.0455
O 0.3371 -0.6634 -1.3326
C -0.6750 1.4405 -1.8519
C -1.1798 1.0449 -3.0184
C -1.9888 1.8630 -3.9631
Cl -2.3056 3.5211 -3.4070
H 0.1505 -3.2221 2.9035
H -0.2289 -1.9971 4.1008
H 1.2657 -2.9545 4.2659
H -0.2209 -0.0801 2.3054
H -0.0259 -1.3518 1.1145
H 1.9427 0.9498 1.5454
H 2.0893 -0.3152 0.3149
H -0.8138 2.4393 -1.4674
H -0.9900 0.0255 -3.3384
H -2.9560 1.3952 -4.1340
H -1.4790 1.9427 -4.9210

Vibrational wavenumbers, cm⁻¹: 27, 32, 41, 56, 94, 99, 120, 146, 197, 216, 219, 304, 330, 419, 474, 489, 520, 603, 685, 718, 747, 782, 842, 860, 934, 952, 955, 973, 1005, 1020, 1062, 1105, 1131, 1191, 1208, 1209, 1256, 1302, 1321, 1335, 1342, 1360, 1400, 1434, 1467, 1473, 1476, 1486, 1500, 1720, 1772, 1775, 3042, 3048, 3076, 3093, 3105, 3116, 3125, 3159, 3165, 3169, 3224
Zero-point energy: 113.7 kcal/mol
Entropy at 298.15 K (vibrations below 60 cm^-1 counted as 60): 499.1 J/(mol K)
Rotational constants (GHz): 2.635, 0.227, 0.223

CC(=O)CCOC(=O)/C=C/O, C7H10O4

21
CC(=O)CCOC(=O)/C=C/O
C -2.1937 2.9779 1.1690
C -2.0265 1.4930 1.3524
O -2.8737 0.8104 1.8865
C -0.7414 0.8931 0.8306
C -0.7298 -0.6143 0.9565
O 0.5471 -1.1513 0.5739
C 0.7627 -1.2386 -0.7527
O -0.0370 -0.8773 -1.5848
C 2.0793 -1.8235 -1.0241
C 2.4650 -1.9817 -2.2945
O 3.6316 -2.5032 -2.7124
H -2.2201 3.2116 0.1043
H -3.1135 3.3084 1.6407
H -1.3418 3.5085 1.5940
H -0.6089 1.1896 -0.2109
H 0.0915 1.3273 1.3902
H -0.8678 -0.9207 1.9878
H -1.5091 -1.0590 0.3437
H 2.6975 -2.1129 -0.1864
H 1.8267 -1.6843 -3.1135
H 4.1618 -2.7532 -1.9502

Vibrational wavenumbers, cm⁻¹: 34, 42, 47, 98, 115, 124, 164, 187, 233, 296, 332, 414, 445, 475, 493, 518, 603, 730, 753, 775, 843, 859, 937, 954, 976, 1009, 1053, 1104, 1130, 1146, 1174, 1201, 1255, 1322, 1335, 1340, 1352, 1398, 1408, 1439, 1467, 1477, 1487, 1500, 1702, 1770, 1772, 3042, 3047, 3094, 3104, 3116, 3165, 3167, 3200, 3224, 3813
Zero-point energy: 104.7 kcal/mol
Entropy at 298.15 K (vibrations below 60 cm^-1 counted as 60): 462.8 J/(mol K)
Rotational constants (GHz): 3.711, 0.370, 0.358